Conformers (computed, gas phase, atoms numbered as in the SMILES, hydrogens last, from a machine-learned potential, ±0.1 kcal/mol):

[SiH3][SiH2]OCc1ccco1:

conformer: shape | energy above the lowest (kcal/mol)
- 1: Si1-Si2-O3-C4 82°; Si2-O3-C4-C5 -55°; O3-C4-C5-C6 115° | 0.00
- 2: Si1-Si2-O3-C4 79°; Si2-O3-C4-C5 -53°; O3-C4-C5-C6 -91° | 0.47
- 3: Si1-Si2-O3-C4 -180°; Si2-O3-C4-C5 180°; O3-C4-C5-C6 0° | 1.93
- 4: Si1-Si2-O3-C4 180°; Si2-O3-C4-C5 -162°; O3-C4-C5-C6 1° | 2.00
- 5: Si1-Si2-O3-C4 66°; Si2-O3-C4-C5 -169°; O3-C4-C5-C6 2° | 2.39

19
[SiH3][SiH2]OCc1ccco1 conformer 1, 0.00 kcal/mol
Si 1.723 -0.900 1.445
Si 2.172 0.611 -0.275
O 1.346 0.299 -1.667
C 0.003 0.711 -1.870
C -0.931 0.242 -0.816
C -1.672 0.896 0.117
C -2.402 -0.106 0.830
C -2.041 -1.289 0.279
O -1.148 -1.101 -0.727
H 2.110 -2.269 1.044
H 0.297 -0.900 1.829
H 2.528 -0.516 2.627
H 3.598 0.530 -0.643
H 1.866 1.990 0.182
H -0.297 0.315 -2.839
H -0.057 1.801 -1.907
H -1.694 1.961 0.270
H -3.093 0.035 1.641
H -2.311 -2.309 0.481

19
[SiH3][SiH2]OCc1ccco1 conformer 2, 0.47 kcal/mol
Si 0.246 -1.859 1.504
Si -1.532 -1.718 -0.001
O -2.142 -0.195 -0.147
C -1.561 0.841 -0.925
C -0.132 1.107 -0.621
C 0.502 1.942 0.242
C 1.904 1.730 0.058
C 2.014 0.780 -0.902
O 0.788 0.388 -1.333
H -0.174 -1.363 2.831
H 0.639 -3.280 1.642
H 1.425 -1.089 1.059
H -1.117 -2.233 -1.328
H -2.655 -2.530 0.505
H -2.138 1.741 -0.722
H -1.656 0.601 -1.986
H 0.024 2.625 0.922
H 2.715 2.215 0.571
H 2.852 0.297 -1.369

19
[SiH3][SiH2]OCc1ccco1 conformer 3, 1.93 kcal/mol
Si 3.416 1.759 0.111
Si 1.504 1.525 -1.190
O 0.503 0.501 -0.379
C -0.756 0.142 -0.910
C -1.419 -0.791 0.038
C -1.058 -1.312 1.234
C -2.154 -2.142 1.647
C -3.085 -2.054 0.669
O -2.653 -1.230 -0.329
H 4.069 0.448 0.302
H 4.360 2.669 -0.572
H 3.075 2.327 1.430
H 0.828 2.825 -1.412
H 1.817 0.970 -2.528
H -0.640 -0.340 -1.886
H -1.382 1.030 -1.052
H -0.134 -1.123 1.748
H -2.233 -2.720 2.550
H -4.058 -2.486 0.531

19
[SiH3][SiH2]OCc1ccco1 conformer 4, 2.00 kcal/mol
Si -1.052 -3.626 -0.666
Si -1.583 -1.746 0.594
O -0.369 -0.661 0.360
C -0.388 0.607 0.985
C 0.567 1.496 0.272
C 1.374 1.320 -0.799
C 2.048 2.573 -0.993
C 1.593 3.400 -0.024
O 0.682 2.759 0.764
H 0.206 -4.229 -0.184
H -2.140 -4.618 -0.536
H -0.902 -3.264 -2.089
H -2.875 -1.149 0.177
H -1.711 -2.077 2.034
H -0.100 0.516 2.036
H -1.392 1.044 0.953
H 1.472 0.416 -1.371
H 2.771 2.817 -1.750
H 1.798 4.422 0.236

O[C@@H]1C=CCC1:

conformer: shape; energy above the lowest (kcal/mol)
- 1: H7-O1-C2-C3 45°; 0.00
- 2: H7-O1-C2-C3 -52°; 0.75
- 3: H7-O1-C2-C3 -73°; 0.98
- 4: H7-O1-C2-C3 -172°; 0.98

14
O[C@@H]1C=CCC1 conformer 1, 0.00 kcal/mol
O 1.812 1.092 0.277
C 1.109 -0.013 -0.293
C 0.048 0.460 -1.250
C -1.175 0.315 -0.735
C -1.149 -0.345 0.618
C 0.307 -0.829 0.734
H 1.158 1.745 0.537
H 1.885 -0.611 -0.767
H 0.284 0.934 -2.192
H -2.088 0.649 -1.208
H -1.419 0.370 1.398
H -1.861 -1.166 0.689
H 0.731 -0.717 1.730
H 0.358 -1.884 0.463

14
O[C@@H]1C=CCC1 conformer 2, 0.75 kcal/mol
O -0.988 -1.734 -0.366
C -0.920 -0.470 0.306
C -0.865 0.672 -0.674
C 0.383 1.117 -0.831
C 1.355 0.390 0.056
C 0.432 -0.383 1.014
H -1.706 -1.698 -1.001
H -1.756 -0.395 1.005
H -1.728 1.020 -1.225
H 0.682 1.883 -1.532
H 1.982 -0.277 -0.539
H 2.023 1.069 0.585
H 0.795 -1.377 1.265
H 0.312 0.183 1.937

14
O[C@@H]1C=CCC1 conformer 3, 0.98 kcal/mol
O -0.570 -1.443 -1.568
C -0.525 -0.211 -0.853
C 0.828 0.451 -0.851
C 1.208 0.794 0.379
C 0.178 0.421 1.411
C -0.775 -0.500 0.630
H -0.536 -1.251 -2.507
H -1.282 0.467 -1.264
H 1.384 0.641 -1.758
H 2.128 1.306 0.623
H 0.616 -0.070 2.280
H -0.334 1.314 1.777
H -1.819 -0.377 0.909
H -0.502 -1.542 0.791

14
O[C@@H]1C=CCC1 conformer 4, 0.98 kcal/mol
O -1.263 1.072 1.202
C -0.880 -0.158 0.580
C 0.443 -0.557 1.168
C 1.442 -0.340 0.313
C 0.958 0.200 -1.004
C -0.564 -0.007 -0.916
H -2.158 1.277 0.925
H -1.660 -0.904 0.754
H 0.544 -0.896 2.188
H 2.489 -0.492 0.537
H 1.227 1.253 -1.104
H 1.394 -0.323 -1.855
H -1.137 0.805 -1.359
H -0.835 -0.930 -1.429